## Tautomers (calculated, gas phase, 298.15 K, from a machine-learned potential, ±3 kJ/mol)

tautomer A,tautomer B,ΔH (A to B) (kJ/mol),ΔG (A to B) (kJ/mol),B at equilibrium (%)
OC(O)=CC=CC1CO1,O=C(O)CC=CC1CO1,-83.1,-86.1,>99
NC(O)=CCCc1ccc([N+](=O)[O-])cc1,NC(=O)CCCc1ccc([N+](=O)[O-])cc1,-96.3,-98.3,>99
N=C(O)CCCc1ccc([N+](=O)[O-])cc1,NC(=O)CCCc1ccc([N+](=O)[O-])cc1,-49.0,-51.4,>99